Vibrations of C#CCCC(=O)SCc1ccc(C)cc1, C13H14OS, computed (gas phase, harmonic)

Vibrational wavenumbers, cm⁻¹: 12, 30, 35, 46, 56, 94, 104, 143, 174, 200, 256, 298, 314, 333, 374, 383, 412, 464, 489, 512, 538, 588, 644, 650, 660, 694, 720, 740, 760, 833, 840, 847, 852, 875, 916, 963, 985, 1009, 1018, 1026, 1041, 1064, 1092, 1129, 1176, 1204, 1211, 1229, 1236, 1243, 1274, 1326, 1350, 1356, 1368, 1417, 1444, 1458, 1476, 1484, 1497, 1503, 1555, 1623, 1664, 1736, 2178, 3038, 3060, 3063, 3076, 3104, 3106, 3122, 3126, 3139, 3163, 3173, 3180, 3202, 3457
Zero-point energy: 611.4 kJ/mol
Entropy at 298.15 K (vibrations below 60 cm^-1 counted as 60): 532.3 J/(mol K)
Rotational constants (GHz): 0.861, 0.381, 0.317